# Isomers, calculated (isolated molecules, 298.15 K)

## C15H17N3O2 (±1.3 kJ/mol)

| isomer | relative enthalpy (kJ/mol) |
| --- | --- |
| Cc1cccc(/C=N/[C@@H]2CCCCN2C#N)c1C(=O)O | 0.3 |
| Cc1cccc(/C=N\[C@@H]2CCCCN2C#N)c1C(=O)O | 0.0 |

## C6H9NO2 (±0.8 kJ/mol)

| isomer | relative enthalpy (kJ/mol) |
| --- | --- |
| C=C/C=N\CCC(=O)O | 15.5 |
| C=C/C=N/CCC(=O)O | 0.0 |

## C12H15ClN4O3S (±1.3 kJ/mol)

| isomer | relative enthalpy (kJ/mol) |
| --- | --- |
| COC(=O)c1ncc(Cl)nc1/C(=N\[C@@H]1CCC[C@@H]1S)NO | 10.8 |
| COC(=O)c1ncc(Cl)nc1/C(=N/[C@@H]1CCC[C@H]1S)NO | 2.7 |
| COC(=O)c1ncc(Cl)nc1/C(=N\[C@@H]1CCC[C@H]1S)NO | 0.0 |
| COC(=O)c1ncc(Cl)nc1/C(=N/[C@@H]1CCC[C@@H]1S)NO | 5.7 |

## C5H12N2 (±0.7 kJ/mol)

| isomer | relative enthalpy (kJ/mol) |
| --- | --- |
| CC/C=N/CCN | 0.0 |
| CC/C=N\CCN | 14.7 |

## C9H13F2N (±2 kJ/mol)

| isomer | relative enthalpy (kJ/mol) |
| --- | --- |
| N#CC[C@H]1CC[C@H](C(F)F)CC1 | 0.0 |
| CC(C)(C)c1ccc(C(F)F)[nH]1 | 17.1 |

## C13H20Si (±3 kJ/mol)

| isomer | relative enthalpy (kJ/mol) |
| --- | --- |
| CC/C=C/c1cccc([Si](C)(C)C)c1 | 0.0 |
| C[Si](C)(C)[C@@H](c1ccccc1)C1CC1 | 43.0 |
| C=CC[C@@H](c1ccccc1)[Si](C)(C)C | 19.9 |
| Cc1ccc(C/C=C/[Si](C)(C)C)cc1 | 4.0 |
| C[Si](C)(C)C/C=C/Cc1ccccc1 | 7.8 |
| C=C(C)[C@@H](c1ccccc1)[Si](C)(C)C | 7.9 |